Computed heats of reaction (gas phase, 298.15 K, ±0.02 eV):

| reaction | type | heat of reaction (eV) |
| --- | --- | --- |
| NC1(Cl)CCC1 + ClCl (chlorine) → NC1(Cl)CCC1Cl + Cl (hydrogen chloride) | chlorination of a saturated carbon | -1.344 |
| NC1(Cl)CCC1 + O (water) → NC1(O)CCC1 + Cl (hydrogen chloride) | exchange of chlorine for hydroxyl | 0.163 |
| NC1(Cl)CCCC1 + ClCl (chlorine) → NC1(Cl)CCC(Cl)C1 + Cl (hydrogen chloride) | chlorination of a saturated carbon | -1.309 |
| NC1(Cl)CCCC1 + ClCl (chlorine) → NC1(Cl)CCCC1Cl + Cl (hydrogen chloride) | chlorination of a saturated carbon | -1.287 |
| NC1(N)CCCCO1 + ClCl (chlorine) → NC1(N)OCCCC1Cl + Cl (hydrogen chloride) | chlorination of a saturated carbon | -1.300 |
| NC1(N)CCCCO1 + ClCl (chlorine) → NC1(N)CCC(Cl)CO1 + Cl (hydrogen chloride) | chlorination of a saturated carbon | -1.366 |
| NC1(O)CCC2CCC21 + [H][H] (hydrogen) → CCC1CCC(N)(O)C1 | opening of the four-membered ring with hydrogen | -1.387 |
| NC1(O)CCC2CCC21 + [H][H] (hydrogen) → NC1(O)CCCCCC1 | opening of the four-membered ring with hydrogen | -1.306 |
| NC1(S)CCCN1 + ClCl (chlorine) → NC1(S)CCC(Cl)N1 + Cl (hydrogen chloride) | chlorination of a saturated carbon | -1.506 |
| NC1(S)CCCN1 + ClCl (chlorine) → NC1(S)NCCC1Cl + Cl (hydrogen chloride) | chlorination of a saturated carbon | -1.322 |